Computed electron affinities of radicals (isolated molecules, 298.15 K, ±0.6 kcal/mol):

radical	anion	electron affinity (kcal/mol)
COC(=O)c1cccc(C(=O)O[CH]C(N)=O)c1	COC(=O)c1cccc(C(=O)O[CH-]C(N)=O)c1	43.6
COC(=O)c1cccc(C(=O)OCC([NH])=O)c1	COC(=O)c1cccc(C(=O)OCC([NH-])=O)c1	75.8